Enthalpies of homolysis (computed, isolated molecules, 298.15 K, ±2 kJ/mol)

C1CCSSCC1

bond: radicals formed | enthalpy of homolysis (kJ/mol)
C-H: [CH]1CCCCSS1 + [H] (hydrogen atom) | 386.6
C-H: [CH]1CCCSSC1 + [H] (hydrogen atom) | 402.9
C-H: [CH]1CCSSCC1 + [H] (hydrogen atom) | 405.2

C1CCc2nonc2C1

C-H: [CH]1CCCc2nonc21 + [H] (hydrogen atom) | 374.2
C-H: [CH]1CCc2nonc2C1 + [H] (hydrogen atom) | 415.7

C1CCc2snnc2C1

C-H: [CH]1CCCc2nnsc21 + [H] (hydrogen atom) | 358.7
C-H: [CH]1CCCc2snnc21 + [H] (hydrogen atom) | 372.8
C-H: [CH]1CCc2snnc2C1 + [H] (hydrogen atom) | 414.8
C-H: [CH]1CCc2nnsc2C1 + [H] (hydrogen atom) | 416.0

C1CNC2CCC2NC1

C-H: [CH]1CCNC2CCC2N1 + [H] (hydrogen atom) | 383.9
C-H: C1CN[C]2CCC2NC1 + [H] (hydrogen atom) | 387.8
N-H: C1C[N]C2CCC2NC1 + [H] (hydrogen atom) | 393.1
C-H: [CH]1CNC2CCC2NC1 + [H] (hydrogen atom) | 415.6
C-H: [CH]1CC2NCCCNC12 + [H] (hydrogen atom) | 418.8